Vibrations (computed, isolated molecules, harmonic)

CC[C@H]1[C@H](P(C)C)[C@@H](C(=O)N[C@H]2CCCO2)[C@@](CC)(CN)[C@H]1C=O, C18H33N2O3P:

Vibrational wavenumbers, cm⁻¹: 12, 26, 36, 47, 58, 66, 86, 94, 113, 118, 130, 142, 146, 168, 183, 191, 195, 199, 214, 225, 231, 240, 245, 248, 260, 269, 283, 295, 301, 328, 335, 347, 366, 401, 413, 451, 471, 490, 517, 545, 578, 614, 677, 691, 707, 724, 748, 753, 779, 784, 790, 807, 824, 833, 854, 874, 879, 888, 903, 925, 932, 940, 943, 948, 963, 968, 969, 998, 1020, 1023, 1030, 1050, 1056, 1062, 1080, 1083, 1107, 1109, 1126, 1131, 1138, 1155, 1160, 1175, 1202, 1208, 1210, 1217, 1240, 1246, 1266, 1286, 1288, 1307, 1312, 1315, 1323, 1330, 1340, 1342, 1347, 1352, 1356, 1367, 1372, 1382, 1385, 1397, 1400, 1403, 1420, 1421, 1434, 1440, 1466, 1469, 1477, 1482, 1490, 1491, 1494, 1501, 1505, 1506, 1509, 1514, 1520, 1538, 1562, 1664, 1715, 1760, 2923, 3008, 3018, 3021, 3022, 3031, 3032, 3034, 3034, 3039, 3039, 3047, 3060, 3061, 3065, 3074, 3077, 3078, 3083, 3098, 3104, 3105, 3108, 3116, 3119, 3123, 3126, 3127, 3134, 3142, 3384, 3481, 3563
Zero-point energy: 315.0 kcal/mol
Entropy at 298.15 K (vibrations below 60 cm^-1 counted as 60): 731.9 J/(mol K)
Rotational constants (GHz): 0.300, 0.176, 0.146

CC[C@H]1[C@@H](S(N)(=O)=O)C[C@@H](OC)CCN1C(F)(F)F, C10H19F3N2O3S:

Vibrational wavenumbers, cm⁻¹: 43, 44, 52, 62, 76, 86, 107, 144, 162, 183, 200, 206, 214, 232, 241, 261, 276, 281, 298, 306, 312, 385, 411, 421, 433, 458, 478, 497, 506, 549, 565, 596, 610, 628, 644, 688, 747, 792, 834, 869, 876, 896, 920, 948, 978, 1007, 1032, 1037, 1063, 1084, 1089, 1113, 1120, 1134, 1149, 1158, 1178, 1184, 1186, 1189, 1214, 1229, 1258, 1278, 1283, 1297, 1310, 1327, 1346, 1360, 1364, 1368, 1398, 1403, 1408, 1417, 1423, 1428, 1471, 1481, 1485, 1502, 1504, 1506, 1514, 1517, 1521, 1529, 1593, 2945, 2986, 3005, 3041, 3053, 3064, 3067, 3071, 3075, 3089, 3107, 3118, 3122, 3126, 3127, 3133, 3141, 3541, 3655
Zero-point energy: 195.0 kcal/mol
Entropy at 298.15 K (vibrations below 60 cm^-1 counted as 60): 604.5 J/(mol K)
Rotational constants (GHz): 0.387, 0.300, 0.222